**Computed bonds broken and formed (gas phase, 298.15 K, bond dissociation enthalpies in kcal/mol, ±0.6 kcal/mol)**

O=CCOC(=S)CC1CO1 + [H][H] -> OC(=S)CC1CO1 + CC=O
Broken: O-C in O=CCOC(=S)CC1CO1 55.5, H-H in [H][H] 104.1
Formed: O-H in OC(=S)CC1CO1 84.9, C-H in CC=O 95.3
ΔH = 159.6 - 180.2 = -20.6 kcal/mol

O=CN1CCN(Cc2ccccc2)CC1 + O -> Oc1ccccc1 + CN1CCN(C=O)CC1
Broken: C-C in O=CN1CCN(Cc2ccccc2)CC1 96.2, O-H in O 118.6
Formed: C-O in Oc1ccccc1 111.3, C-H in CN1CCN(C=O)CC1 93.5
ΔH = 214.8 - 204.8 = 10.0 kcal/mol

CCCC(O)CCC(F)(F)F + Br -> CCBr + CC(O)CCC(F)(F)F
Broken: C-C in CCCC(O)CCC(F)(F)F 89.3, Br-H in Br 87.2
Formed: C-Br in CCBr 70.9, C-H in CC(O)CCC(F)(F)F 102.4
ΔH = 176.5 - 173.3 = 3.2 kcal/mol

CC(=O)CNc1cccc(C(N)=O)c1 + ClCl -> Cl + CC(=O)CNc1cc(Cl)cc(C(N)=O)c1
Broken: H-C in CC(=O)CNc1cccc(C(N)=O)c1 112.6, Cl-Cl in ClCl 57.8
Formed: H-Cl in Cl 103.0, C-Cl in CC(=O)CNc1cc(Cl)cc(C(N)=O)c1 96.3
ΔH = 170.4 - 199.3 = -28.9 kcal/mol